Computed positions (Å) and forces (eV/Å, ±0.009), distorted molecules. Atoms in the order of the SMILES, hydrogens last

NC(=O)N(C(=O)O)[N+](=O)[O-]

Energy above the relaxed shape: 0.973 eV

Positions:
N1 -0.687 -1.895 -0.037
C2 0.076 -0.956 -0.605
O3 0.737 -1.031 -1.614
N4 0.117 0.383 0.154
C5 0.640 1.610 -0.400
O6 0.507 2.612 0.221
O7 1.372 1.417 -1.533
N8 -0.410 0.452 1.438
O9 -1.592 0.127 1.555
O10 0.268 0.936 2.275
H11 -0.751 -2.644 -0.528
H12 -1.508 -1.656 0.660
H13 1.348 0.406 -1.774

Forces:
N1 -1.539 6.165 5.182
C2 -0.463 2.875 1.663
O3 -0.065 -0.621 0.011
N4 0.409 -2.733 -2.419
C5 1.620 -0.983 -0.387
O6 -0.128 0.455 -0.630
O7 -1.224 -1.008 1.041
N8 -1.771 0.584 -0.615
O9 0.093 -0.507 0.111
O10 1.132 0.293 1.279
H11 -0.558 -6.052 -3.698
H12 2.607 -0.288 -2.038
H13 -0.114 1.820 0.500

CC(=O)C[C@H](Br)CP(C)C

Energy above the relaxed shape: 1.912 eV

Positions:
C1 4.102 -0.495 -0.079
C2 2.595 -0.429 0.699
O3 2.546 -0.387 1.836
C4 1.424 -0.293 -0.289
C5 0.237 -0.951 0.247
Br6 0.451 -2.940 0.377
C7 -1.018 -0.621 -0.473
P8 -1.510 1.113 -0.455
C9 -3.071 1.136 -1.274
C10 -2.038 1.288 1.313
H11 4.100 -1.552 -0.552
H12 4.109 0.272 -0.781
H13 4.774 -0.309 0.717
H14 1.683 -0.757 -1.246
H15 1.285 0.693 -0.505
H16 0.139 -0.653 1.368
H17 -1.917 -1.189 -0.051
H18 -1.028 -0.894 -1.443
H19 -3.675 0.285 -0.840
H20 -2.877 0.841 -2.428
H21 -3.663 1.976 -1.212
H22 -2.592 2.267 1.397
H23 -2.836 0.464 1.499
H24 -1.289 1.245 2.068

Forces:
C1 -3.685 -2.784 1.348
C2 3.235 0.414 -7.645
O3 -0.906 0.027 5.865
C4 1.995 -3.318 0.122
C5 -1.407 0.196 3.139
Br6 0.077 0.699 -0.225
C7 -2.837 -0.688 2.928
P8 2.140 2.268 1.343
C9 -0.148 -4.582 -2.567
C10 -3.006 -0.375 -0.825
H11 0.494 1.863 0.762
H12 0.129 1.116 -1.459
H13 0.978 -0.275 0.465
H14 0.259 -0.013 0.087
H15 -0.618 2.916 -0.251
H16 0.100 -0.618 -1.865
H17 1.166 0.424 -0.172
H18 0.487 -1.071 -3.474
H19 0.241 0.662 -0.556
H20 -0.551 0.824 2.555
H21 -0.788 2.094 0.117
H22 0.656 -0.900 0.004
H23 1.261 1.193 -0.020
H24 0.724 -0.073 0.327

COC/C=C/[C@H](O)F

Energy above the relaxed shape: 2.125 eV

Positions:
C1 0.646 1.117 -2.832
O2 0.420 0.760 -1.423
C3 0.085 -0.474 -1.034
C4 -0.076 -0.837 0.386
C5 -0.016 0.203 1.347
C6 -0.210 0.107 2.726
O7 -1.084 -1.180 3.037
F8 -0.971 1.236 3.134
H9 -0.310 0.890 -3.339
H10 1.496 0.446 -3.282
H11 0.942 2.093 -2.740
H12 -0.884 -0.880 -1.564
H13 0.747 -1.159 -1.483
H14 -0.336 -1.727 0.667
H15 0.380 1.160 0.928
H16 0.681 -0.022 3.372
H17 -1.744 -1.207 2.393

Forces:
C1 -0.153 -5.079 1.085
O2 0.678 3.118 0.261
C3 -2.378 -3.344 -2.352
C4 1.306 9.059 1.708
C5 1.589 -1.233 -6.011
C6 -3.449 -2.522 3.521
O7 3.922 2.738 1.527
F8 1.097 -1.244 -0.080
H9 0.594 0.589 -0.202
H10 -1.499 1.232 0.770
H11 0.432 2.298 -0.392
H12 0.837 0.976 0.784
H13 1.450 -1.282 -0.419
H14 -1.386 -5.157 1.142
H15 -0.640 -0.688 0.621
H16 -0.787 0.262 -0.244
H17 -1.615 0.276 -1.718

N[C@](O)(CO)CC(=O)O

Energy above the relaxed shape: 4.076 eV

Positions:
N1 -1.240 -1.179 -0.325
C2 -0.358 -0.172 -0.616
O3 -0.953 1.195 -0.607
C4 0.432 -0.357 -1.915
O5 1.354 0.638 -2.226
C6 0.648 -0.145 0.553
C7 0.182 0.323 1.973
O8 -0.919 0.652 2.122
O9 1.052 0.146 2.830
H10 -1.851 -1.197 -0.891
H11 -1.798 -0.949 0.501
H12 -1.362 1.326 0.128
H13 0.981 -1.165 -1.825
H14 -0.480 -0.466 -2.736
H15 0.779 1.572 -1.962
H16 1.436 0.593 0.306
H17 1.106 -0.959 0.698
H18 0.588 0.217 3.722

Forces:
N1 7.252 -0.691 9.362
C2 2.263 3.119 2.865
O3 4.384 -2.238 -8.639
C4 -5.351 3.200 -1.789
O5 -2.958 4.632 1.376
C6 -1.580 7.514 -0.219
C7 0.073 -2.085 -7.399
O8 -5.028 1.938 1.761
O9 2.889 -0.590 5.771
H10 -10.273 -0.950 -10.547
H11 0.963 -0.132 0.327
H12 -3.795 1.029 7.369
H13 2.127 -4.431 0.157
H14 2.384 0.073 1.454
H15 2.529 -3.664 -1.214
H16 -0.209 -0.298 -0.127
H17 3.322 -6.560 0.764
H18 1.007 0.134 -1.269

C/C=C/C=C\C=C\OC(C)=O

Energy above the relaxed shape: 5.849 eV

Positions:
C1 -1.805 -3.143 -3.236
C2 -0.859 -1.931 -3.170
C3 -0.575 -1.002 -2.179
C4 -0.028 0.185 -2.347
C5 0.424 1.017 -1.231
C6 0.266 0.593 0.154
C7 0.739 1.465 1.062
O8 0.581 0.993 2.499
C9 1.120 1.761 3.390
C10 0.935 1.216 4.703
O11 1.490 3.054 2.926
H12 -2.749 -3.052 -3.562
H13 -0.987 -3.916 -3.672
H14 -1.539 -3.411 -2.182
H15 -0.935 -1.357 -4.290
H16 -0.567 -1.496 -1.156
H17 0.229 0.768 -3.328
H18 0.729 1.899 -1.478
H19 -0.037 -0.399 0.392
H20 1.315 2.360 0.723
H21 -0.180 1.157 5.045
H22 1.668 0.515 4.888
H23 1.267 2.045 5.515

Forces:
C1 9.550 -1.576 3.474
C2 -2.844 4.174 -4.760
C3 -1.510 -7.482 0.743
C4 4.205 8.216 0.968
C5 -3.696 -7.990 -0.991
C6 1.260 1.521 -0.627
C7 -0.210 -1.159 1.191
O8 0.656 0.032 -3.773
C9 0.556 8.653 -4.353
C10 -1.363 4.734 4.679
O11 -1.229 -6.962 3.728
H12 -2.950 0.201 -1.169
H13 -2.808 1.131 -0.153
H14 -2.034 -0.660 -0.136
H15 0.884 -1.404 2.736
H16 -0.342 1.055 -0.974
H17 -1.002 -1.860 1.442
H18 2.006 5.236 -1.026
H19 -0.548 -0.256 0.276
H20 -0.826 -0.719 1.443
H21 2.102 -0.959 -1.150
H22 0.639 -2.503 0.458
H23 -0.499 -1.422 -2.025

C#CC/C(=N/O)c1ccc(OC)cc1

Energy above the relaxed shape: 0.298 eV

Positions:
C1 3.806 -0.349 0.934
C2 2.897 -0.860 1.505
C3 1.801 -1.436 2.274
C4 0.507 -0.597 2.126
N5 -0.023 -0.249 3.266
O6 -1.208 0.463 3.156
C7 -0.004 -0.295 0.785
C8 -0.716 0.843 0.451
C9 -1.116 1.093 -0.827
C10 -0.984 0.132 -1.835
O11 -1.354 0.278 -3.122
C12 -1.992 1.475 -3.493
C13 -0.281 -1.040 -1.550
C14 0.191 -1.260 -0.250
H15 4.609 0.104 0.369
H16 1.992 -1.452 3.336
H17 1.572 -2.448 1.909
H18 -1.424 0.561 4.066
H19 -0.848 1.607 1.205
H20 -1.693 2.033 -1.071
H21 -2.230 1.379 -4.509
H22 -1.332 2.344 -3.291
H23 -2.906 1.571 -2.906
H24 -0.070 -1.743 -2.323
H25 0.750 -2.152 -0.062

Forces:
C1 1.839 1.021 -1.370
C2 -1.123 -0.701 1.111
C3 -1.411 0.439 -0.548
C4 -0.053 0.212 0.982
N5 1.143 -0.687 -0.912
O6 0.071 -0.015 -0.979
C7 -0.031 -1.543 -0.876
C8 0.701 0.639 1.190
C9 -2.014 1.231 -1.894
C10 0.900 0.007 0.335
O11 0.067 -0.306 -0.269
C12 0.374 0.549 1.814
C13 0.143 0.160 1.390
C14 -0.365 1.175 -0.248
H15 -0.558 -0.322 0.433
H16 0.316 -0.205 0.225
H17 0.227 0.180 0.272
H18 -0.420 0.205 0.990
H19 -0.135 -0.085 -0.107
H20 0.903 -1.134 0.489
H21 -0.202 0.007 -1.341
H22 -0.416 -0.393 -0.289
H23 -0.111 0.264 -0.097
H24 -0.046 -0.355 -0.414
H25 0.203 -0.343 0.114

FC(F)(F)/C=C/C=C/S

Energy above the relaxed shape: 5.852 eV

Positions:
F1 2.417 -1.590 0.726
C2 1.329 -1.935 1.076
F3 1.113 -3.198 0.626
F4 1.285 -2.194 2.251
C5 -0.038 -1.176 0.843
C6 0.342 -0.013 0.055
C7 -0.869 0.819 -0.478
C8 -0.578 1.925 -1.257
S9 -1.504 3.093 -1.747
H10 -0.970 -1.447 1.040
H11 1.328 0.347 -0.200
H12 -1.682 0.703 -0.205
H13 0.620 2.350 -1.359
H14 -2.915 2.586 -1.233

Forces:
F1 6.504 3.544 -2.990
C2 -10.495 -3.155 -2.508
F3 -0.013 -1.810 -3.089
F4 1.280 -0.390 11.007
C5 9.640 5.971 -5.436
C6 -6.345 -1.476 1.223
C7 17.390 2.890 -4.828
C8 5.934 -3.545 3.157
S9 -6.473 3.342 -1.126
H10 -3.461 -1.577 0.981
H11 0.054 -0.458 0.117
H12 -13.695 -2.566 4.508
H13 -3.265 -1.752 0.062
H14 2.944 0.981 -1.075

C#C[C@H](O)/C=C\C(=O)S(C)(=O)=O

Energy above the relaxed shape: 0.624 eV

Positions:
C1 -2.622 -2.452 -0.382
C2 -1.466 -2.264 -0.663
C3 -0.054 -2.067 -1.018
O4 0.525 -3.249 -1.549
C5 0.751 -1.743 0.211
C6 0.912 -0.536 0.767
C7 0.308 0.684 0.228
O8 -0.489 0.782 -0.673
S9 0.893 2.203 1.071
C10 -0.027 3.468 0.262
O11 0.473 2.109 2.439
O12 2.284 2.352 0.753
H13 -3.641 -2.615 -0.131
H14 0.010 -1.245 -1.732
H15 -0.154 -3.627 -2.400
H16 1.231 -2.604 0.657
H17 1.523 -0.422 1.651
H18 -1.086 3.309 0.439
H19 0.205 3.457 -0.797
H20 0.310 4.394 0.725

Forces:
C1 0.025 0.001 -0.008
C2 -0.019 0.021 0.028
C3 -0.206 0.043 -0.151
O4 -2.804 -1.851 -3.752
C5 0.024 -0.086 -0.033
C6 0.013 0.013 0.011
C7 -0.018 -0.001 -0.025
O8 0.008 0.008 0.011
S9 0.017 0.015 0.009
C10 0.011 0.027 0.009
O11 0.005 -0.002 -0.004
O12 -0.015 -0.003 0.003
H13 -0.002 0.004 -0.004
H14 -0.012 0.013 0.013
H15 2.983 1.832 3.885
H16 0.007 0.000 0.015
H17 0.001 -0.004 0.004
H18 -0.009 -0.008 -0.002
H19 0.001 0.000 -0.001
H20 -0.007 -0.022 -0.009